Enthalpies of homolysis of CC(=O)CCN(C=O)COc1ccccc1 (computed, isolated molecules, 298.15 K, ±0.6 kcal/mol):

| bond | radicals formed | enthalpy of homolysis (kcal/mol) |
| --- | --- | --- |
| C-O | [CH2]N(C=O)CCC(C)=O + [O]c1ccccc1 (phenoxy radical) | 63.3 |
| C-C | [CH2]C(C)=O + [CH2]N(C=O)COc1ccccc1 | 80.1 |
| C-C | C[C]=O (acetyl radical) + [CH2]CN(C=O)COc1ccccc1 | 85.2 |
| C-C | [CH3] (methyl radical) + O=[C]CCN(C=O)COc1ccccc1 | 85.8 |
| C-H | CC(=O)[CH]CN(C=O)COc1ccccc1 + [H] (hydrogen atom) | 93.7 |
| C-H | CC(=O)CCN([C]=O)COc1ccccc1 + [H] (hydrogen atom) | 95.0 |
| C-N | CC(=O)CC[N]C=O + [CH2]Oc1ccccc1 | 95.7 |
| C-H | CC(=O)CCN([CH]Oc1ccccc1)C=O + [H] (hydrogen atom) | 96.0 |
| C-N | CC(=O)CC[N]COc1ccccc1 + [CH]=O (formyl radical) | 96.2 |
| C-H | [CH2]C(=O)CCN(C=O)COc1ccccc1 + [H] (hydrogen atom) | 96.4 |
| C-H | CC(=O)C[CH]N(C=O)COc1ccccc1 + [H] (hydrogen atom) | 96.8 |
| C-N | [CH2]CC(C)=O + O=C[N]COc1ccccc1 | 97.2 |
| C-O | CC(=O)CCN(C=O)C[O] + [c]1ccccc1 (phenyl radical) | 100.7 |
| C-H | CC(=O)CCN(C=O)COc1c[c]ccc1 + [H] (hydrogen atom) | 112.6 |
| C-H | CC(=O)CCN(C=O)COc1[c]cccc1 + [H] (hydrogen atom) | 113.5 |
| C-H | CC(=O)CCN(C=O)COc1cc[c]cc1 + [H] (hydrogen atom) | 113.7 |